**Computed enthalpies of isomers (isolated molecules, 298.15 K, from a machine-learned potential, ±1 kJ/mol)**

C7H13N3O3

| isomer | ΔH relative to the lowest isomer listed (kJ/mol) |
| --- | --- |
| CC(=O)N[C@H]1CCC[C@H]([N+](=O)[O-])N1 | 0.0 |
| CC(=O)N[C@H]1CCC[C@@H]([N+](=O)[O-])N1 | 12.2 |

C11H15NOS2

| isomer | ΔH relative to the lowest isomer listed (kJ/mol) |
| --- | --- |
| c1nc(CS[C@]23CCC[C@H]2CCS3)co1 | 0.0 |
| c1nc(CS[C@]23CCC[C@@H]2CCS3)co1 | 29.1 |